Isomers (computed, isolated molecules, 298.15 K)

C10H14Br2F2 (±1 kJ/mol)

isomer	relative enthalpy (kJ/mol)
F[C@@H]1CC[C@@H]2[C@@H]([C@@H]1Br)[C@H](Br)CC[C@@H]2F	0
F[C@@H]1CC[C@@H](Br)[C@H]2[C@@H](Br)[C@@H](F)CC[C@H]21	0
F[C@@H]1CC[C@@H](Br)[C@@H]2[C@@H](Br)[C@@H](F)CC[C@H]21	4
F[C@@H]1CC[C@@H]2[C@@H]([C@H]1Br)[C@H](Br)CC[C@H]2F	4

C13H11Cl3N2O (±1.2 kJ/mol)

isomer	relative enthalpy (kJ/mol)
C[C@@H]1c2cccc(C#N)c2[C@H](Cl)C(Cl)(Cl)[C@H]1C(N)=O	0
C[C@@H]1c2cccc(C#N)c2[C@@H](Cl)C(Cl)(Cl)[C@@H]1C(N)=O	15
C[C@@H]1c2cccc(C#N)c2[C@@H](Cl)C(Cl)(Cl)[C@H]1C(N)=O	20
C[C@@H]1c2cccc(C#N)c2[C@H](Cl)C(Cl)(Cl)[C@@H]1C(N)=O	21

C16H25N3O (±1.3 kJ/mol)

isomer	relative enthalpy (kJ/mol)
CC[C@@H]1[C@@H](O)[C@H]1/N=N/[C@@H]1CCCC[C@@H]1C#CN1CCC1	0
CC[C@@H]1[C@@H](O)[C@H]1/N=N/[C@H]1CCCC[C@@H]1C#CN1CCC1	6

C12H15N3S (±1.1 kJ/mol)

isomer	relative enthalpy (kJ/mol)
C[C@@H]1C[C@](C)(Cc2ccnc(S)n2)[C@H]1C#N	0
C[C@@H]1C[C@@](C)(Cc2ccnc(S)n2)[C@H]1C#N	5
C[C@@H]1C[C@](C)(Cc2ccnc(S)n2)[C@@H]1C#N	6
C[C@@H]1C[C@@](C)(Cc2ccnc(S)n2)[C@@H]1C#N	7

C4H8NO4P (±1.9 kJ/mol)

isomer	relative enthalpy (kJ/mol)
C[C@@H](CC#N)OP(=O)(O)O	0
CO[P@@](=O)(O)OCCC#N	69
COP(=O)(OC)OCC#N	149
CP(C)N(C(=O)O)C(=O)O	190

C14H13NO2 (±1.1 kJ/mol)

isomer	relative enthalpy (kJ/mol)
C#C/C(=C/c1ccoc1N)[C@@H]1C[C@@H](C#C)CO1	0
C#C/C(=C\c1ccoc1N)[C@@H]1C[C@@H](C#C)CO1	0
C#C/C(=C/c1ccoc1N)[C@@H]1C[C@H](C#C)CO1	0
C#C/C(=C\c1ccoc1N)[C@@H]1C[C@H](C#C)CO1	1

C12H19NOS (±1 kJ/mol)

isomer	relative enthalpy (kJ/mol)
C[C@@H]1SC[C@H](C#N)C[C@]1(C=O)C(C)(C)C	0
C[C@@H]1SC[C@@H](C#N)C[C@@]1(C=O)C(C)(C)C	4
C[C@@H]1SC[C@@H](C#N)C[C@]1(C=O)C(C)(C)C	16

C7H10F3N3O (±3 kJ/mol)

isomer	relative enthalpy (kJ/mol)
Cc1nc(OC(F)(F)F)n(C(C)C)n1	0
CC(C)(C)c1n[nH]c(OC(F)(F)F)n1	2
CC(C)(C)Oc1nn[nH]c1C(F)(F)F	114
COCn1c(NN)ccc1C(F)(F)F	169
O/N=C/[C@@]12CN[C@H](C(F)(F)F)C[C@@H]1N2	240